# Computed deprotonation enthalpy by substituent (isolated molecules, 298.15 K, from a machine-learned potential, ±0.02 eV)

substituent	molecule	product	deprotonation enthalpy (eV)
carboxy	NC(=O)CCCCC(=O)O	NC(=O)[CH-]CCCC(=O)O	15.186
acetamido	CC(=O)NCCCCC(N)=O	CC(=O)NCCC[CH-]C(N)=O	15.531
methylsulfonyl	CS(=O)(=O)CCCCC(N)=O	CS(=O)(=O)CCC[CH-]C(N)=O	15.564
hydroxymethyl	NC(=O)CCCCCO	NC(=O)[CH-]CCCCO	15.669
nitro	NC(=O)CCCC[N+](=O)[O-]	NC(=O)[CH-]CCC[N+](=O)[O-]	15.692
mercapto	NC(=O)CCCCS	NC(=O)[CH-]CCCS	15.778
cyano	N#CCCCCC(N)=O	N#CCCC[CH-]C(N)=O	15.871
formyl	NC(=O)CCCCC=O	NC(=O)[CH-]CCCC=O	15.913
acetyl	CC(=O)CCCCC(N)=O	CC(=O)CCC[CH-]C(N)=O	15.987
ethynyl	C#CCCCCC(N)=O	C#CCCC[CH-]C(N)=O	16.008
phenyl	NC(=O)CCCCc1ccccc1	NC(=O)[CH-]CCCc1ccccc1	16.053
methoxycarbonyl	COC(=O)CCCCC(N)=O	COC(=O)CCC[CH-]C(N)=O	16.104
fluoro	NC(=O)CCCCF	NC(=O)[CH-]CCCF	16.108
acetoxy	CC(=O)OCCCCC(N)=O	CC(=O)OCCC[CH-]C(N)=O	16.142
tert-butyl	CC(C)(C)CCCCC(N)=O	CC(C)(C)CCC[CH-]C(N)=O	16.160
isopropyl	CC(C)CCCCC(N)=O	CC(C)CCC[CH-]C(N)=O	16.175
methoxy	COCCCCC(N)=O	COCCC[CH-]C(N)=O	16.180
cyclopropyl	NC(=O)CCCCC1CC1	NC(=O)[CH-]CCCC1CC1	16.204
aminomethyl	NCCCCCC(N)=O	NCCCC[CH-]C(N)=O	16.216
H	CCCCC(N)=O	CCC[CH-]C(N)=O	16.250